Conformers, computed (gas phase, atoms numbered as in the SMILES, hydrogens last, ±0.4 kJ/mol):

COC(=O)CN(C)/C=C/CC#N:

| conformer | shape | energy above the lowest (kJ/mol) |
| --- | --- | --- |
| 1 | C1-O2-C3-O4 0°; O2-C3-C5-N6 178°; C3-C5-N6-C7 69°; C5-N6-C8-C9 153°; C8-C9-C10-C11 3° | 0.00 |
| 2 | C1-O2-C3-O4 1°; O2-C3-C5-N6 -160°; C3-C5-N6-C7 -78°; C5-N6-C8-C9 7°; C8-C9-C10-C11 1° | 2.01 |
| 3 | C1-O2-C3-O4 2°; O2-C3-C5-N6 38°; C3-C5-N6-C7 -86°; C5-N6-C8-C9 7°; C8-C9-C10-C11 3° | 2.97 |
| 4 | C1-O2-C3-O4 1°; O2-C3-C5-N6 -163°; C3-C5-N6-C7 -77°; C5-N6-C8-C9 8°; C8-C9-C10-C11 -115° | 3.32 |
| 5 | C1-O2-C3-O4 0°; O2-C3-C5-N6 180°; C3-C5-N6-C7 68°; C5-N6-C8-C9 154°; C8-C9-C10-C11 122° | 4.36 |

Oc1cncc2nc(CC[C@@H]3CCCCN3)nnc12:

| conformer | shape | energy above the lowest (kJ/mol) |
| --- | --- | --- |
| 1 | H20-O1-C2-C3 180°; N7-C8-C9-C10 112°; C8-C9-C10-C11 -57°; C9-C10-C11-C12 -62°; C10 on C11 equatorial; hydrogen bond O1-H···N18 2.22 Å | 0.00 |
| 2 | H20-O1-C2-C3 -180°; N7-C8-C9-C10 -106°; C8-C9-C10-C11 -175°; C9-C10-C11-C12 -65°; C10 on C11 equatorial; hydrogen bond O1-H···N18 2.21 Å | 2.22 |
| 3 | H20-O1-C2-C3 -180°; N7-C8-C9-C10 -119°; C8-C9-C10-C11 65°; C9-C10-C11-C12 -174°; C10 on C11 equatorial; hydrogen bond O1-H···N18 2.21 Å | 3.50 |
| 4 | H20-O1-C2-C3 -180°; N7-C8-C9-C10 -44°; C8-C9-C10-C11 -81°; C9-C10-C11-C12 58°; C10 on C11 equatorial; hydrogen bond O1-H···N18 2.21 Å | 4.74 |
| 5 | H20-O1-C2-C3 180°; N7-C8-C9-C10 53°; C8-C9-C10-C11 78°; C9-C10-C11-C12 -66°; C10 on C11 equatorial; hydrogen bond O1-H···N18 2.22 Å | 5.01 |

N#C/C=C/OCc1ccc(N)cc1:

| conformer | shape | energy above the lowest (kJ/mol) |
| --- | --- | --- |
| 1 | C3-C4-O5-C6 -2°; C4-O5-C6-C7 72°; O5-C6-C7-C8 40°; C9-C10-N11-H20 -27° | 0.00 |
| 2 | C3-C4-O5-C6 0°; C4-O5-C6-C7 180°; O5-C6-C7-C8 -93°; C9-C10-N11-H20 -25° | 0.05 |
| 3 | C3-C4-O5-C6 -1°; C4-O5-C6-C7 72°; O5-C6-C7-C8 41°; C9-C10-N11-H20 26° | 0.67 |
| 4 | C3-C4-O5-C6 177°; C4-O5-C6-C7 62°; O5-C6-C7-C8 -117°; C9-C10-N11-H20 157° | 3.09 |
| 5 | C3-C4-O5-C6 180°; C4-O5-C6-C7 63°; O5-C6-C7-C8 -120°; C9-C10-N11-H20 -157° | 3.83 |

N#C/C=C\OCc1ccc(N)cc1:

| conformer | shape | energy above the lowest (kJ/mol) |
| --- | --- | --- |
| 1 | C3-C4-O5-C6 -176°; C4-O5-C6-C7 65°; O5-C6-C7-C8 58°; C9-C10-N11-H20 -26° | 0.00 |
| 2 | C3-C4-O5-C6 177°; C4-O5-C6-C7 -64°; O5-C6-C7-C8 131°; C9-C10-N11-H20 26° | 0.17 |
| 3 | C3-C4-O5-C6 0°; C4-O5-C6-C7 180°; O5-C6-C7-C8 89°; C9-C10-N11-H20 157° | 1.52 |
| 4 | C3-C4-O5-C6 15°; C4-O5-C6-C7 72°; O5-C6-C7-C8 -136°; C9-C10-N11-H20 -157° | 1.64 |
| 5 | C3-C4-O5-C6 -175°; C4-O5-C6-C7 178°; O5-C6-C7-C8 135°; C9-C10-N11-H20 -26° | 5.75 |